Distorted molecules: computed positions (Å) and forces (meV/Å, ±9); atoms in the order of the SMILES, hydrogens last

# CS(=O)(=O)c1ccc(OC(F)(F)F)o1

Energy above the relaxed shape: 455 meV

Positions:
C1 -0.096 1.131 -2.979
S2 -1.433 0.424 -2.139
O3 -1.933 -0.664 -2.809
O4 -2.315 1.530 -1.811
C5 -0.719 -0.162 -0.636
C6 -0.529 -1.430 -0.206
C7 0.045 -1.359 1.073
C8 0.220 0.003 1.267
O9 0.761 0.718 2.261
C10 1.448 0.142 3.294
F11 2.404 -0.612 2.839
F12 1.873 1.043 4.080
F13 0.621 -0.678 3.909
O14 -0.195 0.730 0.235
H15 0.380 1.905 -2.366
H16 -0.505 1.605 -3.872
H17 0.613 0.349 -3.243
H18 -0.886 -2.345 -0.716
H19 0.297 -2.181 1.764

Forces:
C1 861 317 -441
S2 -70 4716 3238
O3 -1219 -3640 -2107
O4 818 -998 -137
C5 -95 -247 -1422
C6 -1195 -1423 -917
C7 676 700 1165
C8 513 -2075 583
O9 208 1865 6
C10 -2064 -1612 -1992
F11 1658 -350 -350
F12 628 1275 898
F13 -623 -426 1232
O14 -87 544 539
H15 -214 -304 -27
H16 -12 -135 36
H17 22 72 -51
H18 386 908 339
H19 -188 813 -592

# CC(=O)OCC(=O)OCBr

Energy above the relaxed shape: 2028 meV

Positions:
C1 -1.824 2.212 1.527
C2 -1.351 1.311 0.433
O3 -0.999 1.646 -0.667
O4 -1.367 -0.373 0.954
C5 -0.841 -0.884 -0.122
C6 0.657 -0.732 -0.241
O7 1.360 -0.086 0.476
O8 1.097 -1.473 -1.290
C9 2.487 -1.492 -1.467
Br10 3.325 -2.825 -0.333
H11 -1.894 3.227 1.155
H12 -2.788 1.873 1.899
H13 -1.115 2.165 2.351
H14 -1.062 -1.885 0.239
H15 -1.293 -0.740 -1.100
H16 2.674 -1.789 -2.489
H17 2.933 -0.541 -1.205

Forces:
C1 -8 -497 129
C2 153 -385 -69
O3 -652 -1737 2177
O4 -1602 8070 1054
C5 1379 -4146 -1535
C6 -211 -64 -106
O7 143 122 112
O8 221 -12 -103
C9 -89 39 -35
Br10 19 -23 9
H11 21 0 -85
H12 30 -65 -17
H13 25 -73 -12
H14 807 -1499 -1520
H15 -263 282 -12
H16 11 -7 3
H17 16 -2 10

# CCc1ccc([N+](=O)[O-])cc1

Energy above the relaxed shape: 6169 meV

Positions:
C1 -2.930 -0.750 -0.033
C2 -1.665 -1.427 0.422
C3 -0.598 -0.603 0.390
C4 -0.108 0.256 1.096
C5 1.086 1.071 1.064
C6 1.922 0.945 -0.067
N7 3.078 1.785 -0.246
O8 3.724 1.313 -1.280
O9 3.548 2.482 0.644
C10 1.628 -0.253 -1.078
C11 0.278 -0.742 -0.744
H12 -3.125 0.486 0.440
H13 -3.899 -0.997 0.110
H14 -2.805 -0.499 -1.175
H15 -1.518 -2.217 -0.212
H16 -2.029 -1.436 1.409
H17 -0.517 0.384 2.036
H18 1.522 1.755 1.946
H19 2.041 -0.227 -2.107
H20 -0.012 -1.340 -1.649

Forces:
C1 1553 7249 -3706
C2 -5963 328 1895
C3 3945 -3383 -9569
C4 4546 8354 9082
C5 2311 539 -1145
C6 -2352 -2562 -337
N7 2668 -3718 -1610
O8 -676 2650 2083
O9 -734 250 -1001
C10 -3702 4155 3655
C11 3211 -1297 -4725
H12 1313 -3374 -1086
H13 -2578 -2375 719
H14 -532 -381 1877
H15 151 -2736 -448
H16 532 -2127 1979
H17 -1407 496 2083
H18 -1689 -1605 -2096
H19 -241 -472 1144
H20 -357 10 1204